Conformers, calculated (isolated molecules, atoms numbered as in the SMILES, hydrogens last, machine-learned potential, ±0.004 eV):

CC(C)CO[SiH2]CCO:

conformer: shape | ΔE (eV)
1: C1-C2-C4-O5 -62°; C2-C4-O5-Si6 176°; C4-O5-Si6-C7 -180°; O5-Si6-C7-C8 57°; Si6-C7-C8-O9 178° | 0.000
2: C1-C2-C4-O5 175°; C2-C4-O5-Si6 -170°; C4-O5-Si6-C7 176°; O5-Si6-C7-C8 -58°; Si6-C7-C8-O9 -176° | 0.005
3: C1-C2-C4-O5 62°; C2-C4-O5-Si6 -170°; C4-O5-Si6-C7 -178°; O5-Si6-C7-C8 58°; Si6-C7-C8-O9 -177° | 0.007
4: C1-C2-C4-O5 -62°; C2-C4-O5-Si6 179°; C4-O5-Si6-C7 179°; O5-Si6-C7-C8 -60°; Si6-C7-C8-O9 -176° | 0.011
5: C1-C2-C4-O5 -62°; C2-C4-O5-Si6 170°; C4-O5-Si6-C7 -61°; O5-Si6-C7-C8 -54°; Si6-C7-C8-O9 175° | 0.011

Cc1ccc(CSc2ccccc2)cc1N:

1: C4-C5-C6-S7 85°; C5-C6-S7-C8 62°; C6-S7-C8-C9 82°; C14-C15-N16-H30 153° | 0.000
2: C4-C5-C6-S7 82°; C5-C6-S7-C8 62°; C6-S7-C8-C9 89°; C14-C15-N16-H30 -151° | 0.006
3: C4-C5-C6-S7 103°; C5-C6-S7-C8 -59°; C6-S7-C8-C9 92°; C14-C15-N16-H30 -150° | 0.012
4: C4-C5-C6-S7 101°; C5-C6-S7-C8 -59°; C6-S7-C8-C9 97°; C14-C15-N16-H30 154° | 0.014
5: C4-C5-C6-S7 -102°; C5-C6-S7-C8 55°; C6-S7-C8-C9 83°; C14-C15-N16-H30 -151° | 0.014

N#C[C@@H]1CO[C@@H]2CC[C@@H]3CC[C@@H](O)[C@]3(Cl)[C@H]12:

1: C11-C12-O13-H31 68°; O5 on C6 axial; C10 on C9 equatorial; C12 on C14 axial; Cl15 on C14 equatorial; C3 on C16 equatorial | 0.000
2: C11-C12-O13-H31 71° | 0.052
3: C11-C12-O13-H31 71° | 0.093
4: C11-C12-O13-H31 165°; O5 on C6 equatorial; C10 on C9 axial; C12 on C14 equatorial; Cl15 on C14 axial; C3 on C16 axial | 0.200